Relaxed molecules: calculated positions (Å); atoms in the order of the SMILES, hydrogens last

atom x y z
C1 0.608 -1.439 2.029
S2 1.166 0.221 2.243
O3 1.136 0.526 3.642
O4 2.384 0.379 1.499
C5 -0.086 1.175 1.465
C6 0.338 2.379 0.681
C7 -0.255 1.206 -0.046
C8 0.583 0.390 -0.943
C9 0.103 -0.320 -1.958
O10 -1.261 -0.297 -2.243
C11 -1.741 -1.399 -2.848
F12 -1.147 -1.635 -4.019
F13 -3.029 -1.219 -3.058
F14 -1.578 -2.493 -2.101
H15 0.548 -1.658 0.966
H16 1.349 -2.070 2.512
H17 -0.358 -1.551 2.515
H18 -0.980 1.234 2.069
H19 1.403 2.522 0.574
H20 -0.254 3.274 0.792
H21 -1.287 1.300 -0.350
H22 1.651 0.371 -0.785
H23 0.710 -0.897 -2.637

SMILES: CS(=O)(=O)[C@H]1C[C@H]1/C=C\OC(F)(F)F

---

atom x y z
N1 -0.673 1.516 -0.596
C2 0.574 1.079 0.031
C3 0.781 -0.425 -0.195
O4 0.321 -0.785 -1.479
C5 0.156 -1.315 0.873
S6 -1.641 -1.155 1.064
H7 -1.464 1.291 -0.009
H8 -0.664 2.512 -0.758
H9 1.388 1.609 -0.461
H10 0.630 1.297 1.102
H11 1.857 -0.627 -0.161
H12 -0.290 -0.072 -1.723
H13 0.391 -2.354 0.655
H14 0.573 -1.071 1.850
H15 -1.938 -1.499 -0.194

SMILES: NC[C@H](O)CS

---

atom x y z
C1 3.079 -1.231 -0.357
C2 1.808 -1.270 0.458
O3 1.739 -1.869 1.519
N4 0.756 -0.594 -0.068
C5 -0.499 -0.451 0.653
C6 -0.421 0.693 1.662
C7 -0.087 2.009 0.964
C8 -0.852 2.178 -0.315
C9 -1.556 1.196 -0.887
C10 -1.645 -0.200 -0.327
C11 -1.717 -1.244 -1.437
H12 2.921 -0.873 -1.373
H13 3.793 -0.579 0.143
H14 3.502 -2.231 -0.385
H15 0.902 -0.028 -0.886
H16 -0.657 -1.392 1.178
H17 0.325 0.457 2.420
H18 -1.388 0.775 2.163
H19 0.985 2.060 0.752
H20 -0.294 2.850 1.628
H21 -0.819 3.151 -0.793
H22 -2.096 1.395 -1.807
H23 -2.569 -0.277 0.256
H24 -1.748 -2.250 -1.021
H25 -2.611 -1.095 -2.042
H26 -0.853 -1.182 -2.099

SMILES: CC(=O)N[C@H]1CCC=C[C@H]1C

---

atom x y z
N1 -1.657 2.038 1.251
N2 -1.053 1.538 0.437
C3 -0.345 0.931 -0.483
B4 0.294 -0.412 -0.151
O5 0.084 -0.926 1.103
O6 1.033 -1.015 -1.132
H7 -0.278 1.468 -1.415
H8 0.506 -1.767 1.278
H9 1.418 -1.856 -0.889

SMILES: [N-]=[N+]=CB(O)O

---

atom x y z
C1 -2.185 0.812 3.088
C2 -1.937 0.866 1.588
C3 -0.628 0.196 1.196
C4 -0.368 0.245 -0.304
C5 0.945 -0.438 -0.657
S6 1.226 -0.370 -2.409
C7 2.772 -1.201 -2.610
O8 1.412 1.004 -2.780
O9 0.215 -1.154 -3.058
H10 -2.227 -0.219 3.438
H11 -3.123 1.294 3.356
H12 -1.384 1.315 3.632
H13 -1.923 1.906 1.251
H14 -2.761 0.381 1.060
H15 0.198 0.680 1.726
H16 -0.642 -0.846 1.530
H17 -1.182 -0.246 -0.840
H18 -0.334 1.281 -0.644
H19 1.793 0.053 -0.180
H20 0.933 -1.493 -0.380
H21 2.674 -2.229 -2.273
H22 2.986 -1.172 -3.676
H23 3.540 -0.668 -2.058

SMILES: CCCCCS(C)(=O)=O

---

atom x y z
C1 -0.230 -1.082 -2.152
C2 0.596 -1.149 -1.109
C3 0.861 0.011 -0.201
C4 2.340 0.326 -0.071
O5 3.050 -0.743 0.520
O6 0.435 -0.271 1.136
C7 -0.974 -0.308 1.292
C8 -1.548 1.073 1.278
C9 -2.552 1.524 0.533
Br10 -3.516 0.475 -0.705
H11 -0.768 -0.170 -2.379
H12 -0.392 -1.930 -2.802
H13 1.127 -2.064 -0.876
H14 0.338 0.898 -0.577
H15 2.453 1.242 0.518
H16 2.771 0.488 -1.058
H17 2.594 -0.949 1.339
H18 -1.149 -0.769 2.264
H19 -1.435 -0.932 0.525
H20 -1.086 1.788 1.950
H21 -2.916 2.538 0.581

SMILES: C=C[C@H](CO)OC/C=C\Br

---

atom x y z
C1 -2.275 -0.069 -1.097
C2 -1.396 0.732 -1.695
C3 -0.530 1.715 -0.957
C4 0.925 1.335 -1.058
N5 1.723 0.939 -0.155
C6 1.238 0.841 1.216
C7 0.317 -0.333 1.454
C8 -0.705 -0.244 2.397
C9 -1.560 -1.315 2.638
C10 -1.372 -2.478 1.917
F11 -2.198 -3.517 2.133
C12 -0.365 -2.608 0.977
C13 0.477 -1.526 0.751
O14 1.338 1.441 -2.336
C15 2.690 1.061 -2.582
H16 -2.872 -0.766 -1.667
H17 -2.409 -0.056 -0.023
H18 -1.260 0.687 -2.768
H19 -0.835 1.766 0.084
H20 -0.641 2.707 -1.399
H21 2.116 0.739 1.852
H22 0.731 1.758 1.531
H23 -0.845 0.678 2.946
H24 -2.358 -1.254 3.362
H25 -0.257 -3.534 0.434
H26 1.258 -1.601 0.008
H27 2.842 1.205 -3.646
H28 2.849 0.019 -2.309
H29 3.372 1.679 -2.005

SMILES: C=CC/C(=N\Cc1ccc(F)cc1)OC

---

atom x y z
C1 0.063 1.800 -1.723
C2 0.215 1.398 -0.457
C3 -0.029 0.018 -0.068
N4 0.121 -0.348 1.145
C5 -0.137 -1.703 1.477
F6 0.928 -2.191 2.146
F7 -0.323 -2.523 0.403
H8 -0.246 1.105 -2.492
H9 0.242 2.823 -2.017
H10 0.523 2.076 0.326
H11 -0.339 -0.674 -0.850
H12 -1.018 -1.782 2.111

SMILES: C=C/C=N/C(F)F